# Electron affinities of radicals, computed (gas phase, 298.15 K, from a machine-learned potential, ±1.9 kJ/mol)

radical: anion | electron affinity (kJ/mol)
CSCC=C[S]: CSCC=C[S-] | 232
[O]B(O)CCOC1CC1: [O-]B(O)CCOC1CC1 | 292